Distorted molecules, calculated positions (Å) and forces (eV/Å, ±0.009). Atoms in the order of the SMILES, hydrogens last

## CP(C)c1ccc(-c2ccc(Cl)cc2)s1

Energy above the relaxed shape: 0.374 eV

atom	x (Å)	y (Å)	z (Å)	Fx (eV/Å)	Fy (eV/Å)	Fz (eV/Å)
C1	-3.314	2.544	-0.191	0.025	0.018	0.001
P2	-2.372	2.539	1.388	-0.012	-0.001	0.006
C3	-1.184	3.890	1.014	0.023	0.011	-0.011
C4	-1.321	1.085	1.147	0.017	-0.008	0.001
C5	-1.209	0.041	2.032	0.033	-0.008	-0.038
C6	-0.326	-0.979	1.597	0.017	-0.039	0.024
C7	0.239	-0.714	0.375	-0.042	0.083	-0.225
C8	1.187	-1.537	-0.379	0.553	-0.711	2.142
C9	2.051	-2.408	0.293	0.065	-0.097	0.447
C10	2.945	-3.208	-0.404	-0.004	0.000	0.028
C11	2.987	-3.131	-1.790	0.313	-0.281	-0.134
Cl12	4.105	-4.119	-2.665	0.041	-0.045	0.004
C13	2.148	-2.268	-2.482	1.719	-1.580	-0.380
C14	1.318	-1.544	-1.720	-4.123	4.104	-3.215
S15	-0.318	0.801	-0.230	-0.009	-0.016	-0.025
H16	-3.984	1.688	-0.217	-0.018	-0.019	0.002
H17	-2.660	2.511	-1.063	0.008	-0.002	-0.010
H18	-3.916	3.452	-0.236	-0.009	0.003	0.004
H19	-1.723	4.837	1.015	0.004	-0.006	-0.002
H20	-0.423	3.930	1.793	-0.009	-0.003	-0.008
H21	-0.697	3.761	0.047	-0.008	0.001	0.017
H22	-1.756	0.015	2.962	-0.010	-0.003	0.011
H23	-0.134	-1.887	2.149	-0.003	0.003	-0.001
H24	2.036	-2.446	1.373	0.041	-0.045	0.039
H25	3.612	-3.876	0.119	-0.006	0.006	-0.009
H26	2.193	-2.223	-3.560	-0.139	0.127	0.078
H27	0.583	-0.823	-2.314	1.536	-1.492	1.253

## NCCC(=C=O)CN

Energy above the relaxed shape: 0.337 eV

atom	x (Å)	y (Å)	z (Å)	Fx (eV/Å)	Fy (eV/Å)	Fz (eV/Å)
N1	-1.923	-0.745	-0.234	0.169	0.345	0.869
C2	-1.033	-1.198	0.899	-0.364	-0.991	-3.342
C3	0.389	-1.311	0.338	0.944	0.953	1.076
C4	1.150	0.040	0.037	-0.607	-2.097	1.131
C5	2.159	0.316	0.845	-0.787	0.445	-0.997
O6	3.044	0.636	1.523	0.503	-0.103	0.491
C7	0.782	0.893	-1.115	-0.647	1.791	2.121
N8	-0.343	1.830	-0.712	0.358	-0.308	-0.853
H9	-2.893	-0.819	0.072	0.219	-0.014	-0.100
H10	-1.753	0.264	-0.372	-0.029	-0.568	0.032
H11	-1.066	-0.538	1.701	-0.018	0.991	1.701
H12	-1.382	-2.210	1.157	0.207	0.415	0.221
H13	0.395	-1.883	-0.572	-0.195	-0.296	-0.445
H14	0.995	-1.868	1.074	-0.119	0.154	-0.259
H15	1.656	1.444	-1.392	0.483	0.352	-0.672
H16	0.405	0.292	-1.887	-0.339	-0.747	-1.201
H17	-0.573	2.408	-1.529	0.104	-0.135	0.635
H18	-0.066	2.437	0.059	0.118	-0.185	-0.408

## CC(=O)O[C@H]1C(=O)NC(=O)[C@@H]1c1ccncc1

Energy above the relaxed shape: 10.632 eV

atom	x (Å)	y (Å)	z (Å)	Fx (eV/Å)	Fy (eV/Å)	Fz (eV/Å)
C1	3.773	0.048	1.374	-5.252	-9.684	-4.330
C2	2.260	0.282	1.417	1.104	4.387	0.417
O3	1.774	1.408	1.836	1.447	-5.434	-1.960
O4	1.505	-0.760	0.834	3.614	3.692	1.558
C5	0.258	-0.319	0.979	-8.424	-6.652	1.292
C6	-0.358	-0.212	2.453	-0.127	3.640	0.059
O7	0.093	-0.672	3.442	0.892	-1.795	1.095
N8	-1.372	0.801	2.500	9.467	-5.198	-15.123
C9	-1.542	1.240	0.973	-0.260	-0.510	5.571
O10	-2.420	1.939	0.654	-1.840	1.488	-0.907
C11	-0.535	0.658	0.141	1.576	-2.544	-2.151
C12	-1.103	0.024	-1.197	3.909	1.947	-2.664
C13	-2.504	-0.415	-1.412	8.301	3.884	4.921
C14	-2.713	-0.823	-2.530	-1.525	-5.709	-12.480
N15	-1.622	-0.872	-3.601	-12.129	-3.942	-0.831
C16	-0.477	-0.560	-3.646	0.212	4.818	13.521
C17	-0.113	0.079	-2.293	-8.670	-3.975	-0.287
H18	3.855	-0.983	1.918	0.813	2.313	-0.344
H19	4.032	-0.388	0.169	-0.938	1.329	3.283
H20	4.304	0.828	1.461	3.938	5.365	1.718
H21	-0.254	-1.439	0.709	0.398	2.595	0.583
H22	-1.904	1.095	3.087	-7.802	3.897	9.147
H23	0.278	1.307	-0.023	0.208	1.962	-1.026
H24	-2.916	-0.347	-0.556	-4.408	0.012	5.159
H25	-3.680	-1.426	-2.899	2.317	1.853	0.726
H26	-0.065	-0.653	-4.451	5.761	-0.773	-8.539
H27	0.760	0.398	-2.204	7.416	3.037	1.591

## CO[C@](O)(C[S@](C)=O)OC(C)=O

Energy above the relaxed shape: 1.179 eV

atom	x (Å)	y (Å)	z (Å)	Fx (eV/Å)	Fy (eV/Å)	Fz (eV/Å)
C1	-2.463	1.099	0.546	-2.911	1.605	-0.519
O2	-1.241	1.232	1.074	5.127	-5.469	0.124
C3	-0.545	-0.236	0.857	-0.236	1.517	0.268
O4	-1.361	-1.218	1.377	-0.053	1.178	0.010
C5	0.820	-0.213	1.541	-0.366	0.470	0.012
S6	2.231	0.579	0.718	0.035	0.065	-0.005
C7	1.483	2.134	0.231	-0.010	-0.021	0.030
O8	2.512	-0.170	-0.533	-0.012	-0.026	-0.007
O9	-0.389	-0.410	-0.574	-0.403	0.912	0.702
C10	0.084	-1.594	-1.013	0.060	-0.289	0.062
C11	0.419	-1.545	-2.465	0.007	0.065	0.023
O12	0.206	-2.562	-0.296	-0.027	0.054	-0.012
H13	-2.739	2.137	0.695	-1.387	0.169	-0.498
H14	-3.132	0.450	1.103	-0.029	-0.132	0.068
H15	-2.503	0.855	-0.513	0.176	-0.067	-0.123
H16	-0.975	-2.061	1.092	0.105	0.019	-0.140
H17	1.166	-1.235	1.689	-0.070	-0.031	-0.021
H18	0.702	0.266	2.512	0.021	-0.001	0.018
H19	1.070	2.629	1.107	-0.005	-0.005	-0.003
H20	2.289	2.725	-0.197	0.017	-0.008	-0.007
H21	0.709	1.943	-0.504	-0.018	0.002	0.000
H22	1.347	-0.983	-2.557	-0.007	0.000	0.003
H23	-0.360	-1.026	-3.016	-0.010	0.007	-0.004
H24	0.554	-2.553	-2.840	-0.008	-0.014	0.018